Calculated positions (Å), displacements from the relaxed shape (Å), forces (eV/Å, ±0.009) and work on the way back, half of force times distance (eV), distorted molecules. Atoms in the order of the SMILES, hydrogens last

CC#C/C=C/C=C\c1ccc(Cl)cc1

atom x y z dx dy dz Fx Fy Fz work
C1 3.270 -3.719 -2.216 0.063 0.028 0.071 -3.685 2.139 -1.185 0.128
C2 2.018 -3.416 -1.431 -0.034 -0.056 0.053 -2.390 1.376 1.941 -0.054
C3 1.056 -3.013 -0.700 -0.040 0.018 0.121 3.566 -1.690 -3.283 0.285
C4 -0.117 -2.687 -0.001 -0.087 -0.017 0.032 3.424 9.140 -2.665 0.269
C5 -0.478 -1.277 0.230 -0.037 0.119 0.088 3.087 -4.000 -3.432 0.446
C6 -1.622 -1.058 0.949 -0.013 0.006 0.022 -1.621 2.147 2.008 -0.039
C7 -2.031 0.202 1.340 0.010 0.028 0.100 -0.898 0.235 -1.598 0.081
C8 -1.296 1.486 0.884 0.075 0.040 -0.056 -12.672 -2.677 0.011 0.529
C9 -0.079 1.621 0.989 -0.093 0.012 -0.054 13.073 3.061 0.774 0.610
C10 0.650 2.871 0.703 0.034 0.043 -0.056 -5.219 -0.379 -0.927 0.071
C11 -0.315 3.951 0.198 -0.142 0.049 -0.173 11.514 -0.992 2.387 1.048
Cl12 0.602 5.532 -0.014 0.030 0.109 -0.027 -1.400 -1.190 -0.106 0.084
C13 -1.570 3.795 0.286 -0.017 0.017 0.006 -6.597 0.426 -1.601 -0.055
C14 -2.160 2.532 0.507 -0.019 -0.024 -0.067 -0.328 1.344 0.378 0.026
H15 3.345 -3.053 -3.098 -0.038 -0.031 -0.018 0.317 0.522 1.020 0.023
H16 4.063 -3.735 -1.584 -0.040 0.066 0.087 2.538 0.131 1.467 -0.017
H17 3.175 -4.590 -2.758 0.126 0.132 -0.014 -0.272 -2.575 -0.447 0.184
H18 -0.545 -3.392 0.458 0.028 0.082 0.008 -3.673 -5.168 3.571 0.249
H19 0.041 -0.489 -0.423 -0.064 0.111 -0.078 -0.728 -1.289 1.411 0.103
H20 -2.138 -1.948 1.280 0.075 -0.046 0.024 -0.367 0.116 0.073 0.016
H21 -3.117 0.347 1.636 -0.125 0.088 -0.117 1.631 -0.178 0.124 0.117
H22 0.566 0.816 1.368 -0.060 0.031 -0.009 -0.421 0.324 -0.072 -0.018
H23 1.680 2.945 0.984 -0.005 -0.005 0.138 0.289 0.474 -0.409 0.030
H24 -2.107 4.703 -0.055 0.045 0.076 -0.042 -0.452 -0.874 0.542 0.055
H25 -3.278 2.501 0.510 -0.062 0.046 0.002 1.284 -0.425 0.015 0.050

Sum of the work: 4.222 eV. Energy above the relaxed shape: 4.116 eV

CC(C)(C)[C@@H]1CCC=C[C@@H]1Br

atom x y z dx dy dz Fx Fy Fz work
C1 0.095 0.188 -2.236 -0.009 0.010 0.035 0.218 1.916 -0.455 -0.001
C2 0.653 0.790 -0.938 0.040 0.058 0.000 -1.253 -3.192 0.489 0.118
C3 0.343 2.238 -0.855 0.012 0.005 0.021 0.930 0.868 -2.229 0.016
C4 2.139 0.502 -0.861 0.006 -0.037 0.036 -0.865 1.004 -2.157 0.060
C5 0.093 -0.023 0.297 0.072 -0.036 -0.004 -3.330 -0.025 -1.096 0.117
C6 -0.038 -1.565 0.214 -0.001 -0.056 0.021 1.658 1.878 -2.136 0.076
C7 -0.159 -2.122 1.541 0.013 0.007 -0.039 -0.407 -1.918 2.790 0.064
C8 -1.217 -1.431 2.370 -0.012 -0.008 -0.036 0.061 0.014 0.766 0.014
C9 -1.748 -0.220 2.155 -0.019 0.021 0.082 5.419 -2.722 -5.324 0.298
C10 -1.263 0.508 0.884 0.040 -0.014 0.019 -0.465 -0.313 0.580 0.002
Br11 -2.856 0.387 -0.401 -0.026 -0.062 0.006 0.680 0.165 0.428 0.013
H12 -0.957 0.265 -2.430 0.011 -0.053 -0.041 -0.615 0.300 0.518 0.022
H13 0.548 0.709 -3.075 -0.059 0.013 0.014 0.285 0.173 -0.190 0.009
H14 0.328 -0.812 -2.372 0.004 0.073 -0.001 0.669 -2.041 0.034 0.073
H15 -0.692 2.468 -1.022 0.038 0.018 -0.026 -0.589 -0.055 0.130 0.013
H16 0.677 2.652 0.054 0.009 -0.006 -0.018 0.378 0.687 1.122 0.010
H17 0.892 2.750 -1.712 0.024 0.007 -0.036 -0.501 -0.441 1.092 0.027
H18 2.500 0.980 -0.008 -0.059 -0.008 -0.009 1.097 0.404 1.448 0.040
H19 2.399 -0.516 -0.985 -0.008 0.000 -0.073 0.033 -1.181 0.599 0.022
H20 2.571 0.939 -1.744 -0.024 -0.073 0.019 0.547 0.622 -0.318 0.032
H21 0.731 0.148 1.088 0.016 -0.100 -0.034 1.688 0.641 1.912 0.051
H22 -0.883 -1.789 -0.377 0.013 0.001 0.043 -1.068 -0.323 -0.693 0.022
H23 0.831 -1.930 -0.338 -0.023 -0.033 -0.038 -0.013 -0.281 0.184 -0.001
H24 -0.448 -3.233 1.522 -0.019 -0.046 0.018 0.596 1.440 -0.035 0.039
H25 0.788 -2.037 2.146 -0.002 0.051 0.044 -0.642 -0.250 -0.674 0.021
H26 -1.483 -1.944 3.288 0.055 -0.038 -0.028 -0.129 -0.077 -0.040 0.002
H27 -2.427 0.145 2.728 0.074 -0.062 0.044 -4.171 2.535 3.402 0.158
H28 -1.180 1.569 1.082 0.072 -0.016 0.000 -0.208 0.168 -0.149 0.009

Sum of the work: 1.326 eV. Energy above the relaxed shape: 1.279 eV

C[S@@](=O)C[C@@H](F)S

atom x y z dx dy dz Fx Fy Fz work
C1 -1.055 -1.129 -1.191 -0.054 0.094 0.149 1.523 -0.526 -9.022 0.738
S2 -1.035 0.673 -1.095 -0.016 0.112 0.053 13.929 -5.208 -13.078 0.750
O3 -1.963 0.844 -0.238 0.157 -0.039 -0.031 -15.184 4.628 13.890 1.497
C4 0.531 0.836 -0.251 0.011 0.056 -0.056 -2.537 1.317 3.969 0.088
C5 0.349 0.337 1.295 -0.051 0.034 0.061 5.457 -2.891 -5.804 0.365
F6 0.364 -1.164 1.134 -0.088 -0.080 -0.114 0.174 2.723 1.223 0.186
S7 1.580 1.086 2.269 -0.069 0.096 -0.055 2.342 -1.222 -0.012 0.139
H8 -0.085 -1.606 -1.791 0.013 -0.089 0.081 -1.833 1.737 0.859 0.054
H9 -0.984 -1.819 -0.483 0.073 -0.120 -0.117 -0.674 -1.860 4.136 0.155
H10 -1.886 -1.430 -2.034 -0.008 0.033 -0.098 1.590 0.865 2.386 0.109
H11 1.344 0.372 -0.612 0.000 0.083 0.101 2.599 -1.880 -1.694 0.164
H12 0.750 1.899 -0.198 0.070 0.042 0.003 -0.126 0.195 -0.014 0.000
H13 -0.500 0.640 1.634 0.065 0.040 -0.013 -5.547 1.255 2.218 0.170
H14 2.723 0.559 1.558 0.031 -0.164 0.029 -1.711 0.866 0.945 0.084

Sum of the work: 4.500 eV. Energy above the relaxed shape: 4.225 eV